Distorted molecules: computed positions (Å) and forces (eV/Å, ±0.009); atoms in the order of the SMILES, hydrogens last

O=C(Cc1ccc(C(F)(F)F)cc1)C(O)O:

Energy above the relaxed shape: 0.150 eV

25
positions, forces
O 1.990 0.120 3.047 0.042 0.017 0.035
C 1.414 -0.445 2.148 -0.011 0.074 -0.036
C -0.090 -0.525 2.047 0.899 3.360 -0.347
C -0.586 -0.008 0.721 0.022 0.088 -0.002
C -0.978 -0.882 -0.290 -0.001 0.016 0.001
C -1.400 -0.394 -1.521 -0.002 -0.019 -0.008
C -1.424 0.976 -1.747 0.012 0.003 0.021
C -1.909 1.522 -3.056 -0.011 -0.013 -0.016
F -1.183 2.572 -3.455 0.006 0.003 -0.003
F -3.180 1.940 -2.975 -0.012 0.006 0.005
F -1.861 0.609 -4.031 0.007 0.008 0.003
C -1.035 1.861 -0.746 0.009 -0.015 0.027
C -0.618 1.367 0.482 -0.021 0.007 -0.047
C 2.237 -1.161 1.071 0.050 -0.003 0.004
O 3.588 -0.993 1.297 -0.015 -0.005 -0.006
O 1.823 -2.508 1.163 -0.005 -0.018 -0.005
H -0.505 0.045 2.876 0.021 0.059 -0.015
H -0.342 -1.489 2.154 -0.972 -3.588 0.377
H -0.945 -1.948 -0.115 0.003 -0.007 0.002
H -1.703 -1.075 -2.303 0.004 0.001 0.005
H -1.052 2.926 -0.928 -0.002 0.006 -0.003
H -0.312 2.053 1.261 0.001 -0.005 -0.004
H 2.009 -0.766 0.079 -0.005 0.008 -0.008
H 3.682 -0.692 2.212 -0.002 0.000 0.004
H 2.407 -3.021 0.597 -0.020 0.016 0.016

COC(=O)C/C=C\c1ccc(Cl)cc1:

Energy above the relaxed shape: 1.039 eV

25
positions, forces
C -0.573 0.670 -4.442 -0.731 -1.235 0.109
O -0.188 1.355 -3.237 -0.311 -0.170 -0.970
C 0.215 0.525 -2.297 1.907 2.061 2.892
O 0.339 -0.654 -2.346 -0.438 -1.309 -0.719
C 0.661 1.363 -1.006 -2.676 -5.640 1.088
C -0.613 1.612 -0.213 0.863 2.480 -3.049
C -1.005 1.022 0.867 -2.529 -0.596 3.422
C -0.441 -0.073 1.628 2.719 -1.436 -1.144
C -0.342 -0.033 2.995 -1.836 1.436 1.918
C 0.204 -1.051 3.779 0.181 0.340 -2.524
C 0.798 -2.089 3.064 0.046 0.094 2.978
Cl 1.562 -3.314 4.030 0.055 -0.295 -0.167
C 0.827 -2.143 1.716 0.850 -1.479 -0.559
C 0.273 -1.144 1.009 -2.135 1.706 -2.663
H 0.285 0.113 -4.880 -0.673 0.311 0.483
H -1.428 -0.031 -4.176 1.194 0.735 -0.579
H -0.913 1.420 -5.136 -0.068 0.249 -0.050
H 1.306 0.673 -0.376 -0.337 1.155 -1.096
H 1.055 2.219 -1.325 1.855 3.374 -0.973
H -1.202 2.459 -0.636 0.301 -0.767 0.590
H -1.903 1.386 1.435 0.659 0.059 -1.054
H -0.852 0.844 3.486 0.691 -1.024 -0.262
H 0.221 -1.001 4.822 0.038 -0.015 1.286
H 1.273 -3.004 1.246 0.130 0.025 -0.187
H 0.218 -1.205 -0.111 0.246 -0.058 1.232

N[C@@H](CCCO)B(O)O:

Energy above the relaxed shape: 0.158 eV

21
positions, forces
N -1.030 -2.020 0.101 0.002 0.003 0.009
C -0.094 -1.177 0.871 0.005 -0.021 0.004
C 0.908 -0.373 0.039 0.009 -0.018 -0.002
C 0.256 0.650 -0.883 0.061 0.094 0.054
C 1.288 1.507 -1.593 1.154 1.264 1.554
O 0.705 2.468 -2.459 0.100 0.012 0.136
B -0.940 -0.304 1.891 0.008 0.001 0.009
O -0.366 0.771 2.498 -0.024 0.005 0.017
O -2.221 -0.652 2.178 0.001 0.012 -0.002
H -0.539 -2.773 -0.362 0.000 0.000 -0.005
H -1.470 -1.474 -0.629 -0.002 -0.006 -0.003
H 0.482 -1.867 1.499 -0.012 0.014 -0.011
H 1.578 0.147 0.727 -0.005 0.008 -0.006
H 1.525 -1.056 -0.553 -0.002 0.003 0.007
H -0.408 1.305 -0.315 -0.004 -0.007 0.000
H -0.355 0.145 -1.639 0.017 0.009 -0.011
H 1.992 0.871 -2.139 0.053 0.064 0.062
H 1.916 2.134 -0.790 -1.362 -1.386 -1.770
H 0.230 2.000 -3.147 -0.016 -0.036 -0.023
H -0.965 1.190 3.120 0.016 -0.010 -0.016
H -2.437 -1.437 1.657 0.000 -0.006 -0.002

COc1ccc(-c2ccc(C)[nH]2)cc1:

Energy above the relaxed shape: 1.308 eV

27
positions, forces
C 1.986 2.084 4.231 1.248 1.333 -3.913
O 0.839 2.355 3.437 -0.205 -1.140 -1.182
C 0.626 1.525 2.281 1.213 2.054 4.174
C 1.413 0.442 2.050 -0.964 -0.273 -2.473
C 1.130 -0.293 0.905 -0.299 -1.204 0.765
C -0.047 -0.068 0.164 1.811 -1.149 -0.727
C -0.348 -0.968 -0.980 0.256 1.668 0.412
C -0.003 -2.276 -1.202 -3.392 1.696 -4.493
C -0.654 -2.626 -2.530 0.160 5.577 3.000
C -1.271 -1.439 -3.014 2.221 -1.382 2.390
C -1.941 -1.232 -4.290 -0.506 2.420 -0.127
N -1.025 -0.406 -2.063 -0.184 -3.002 -0.761
C -0.765 1.055 0.466 -1.117 0.915 0.717
C -0.453 1.872 1.564 -0.533 -1.191 -2.045
H 1.985 2.827 4.945 0.123 1.482 1.577
H 2.931 2.177 3.587 -1.104 0.048 0.856
H 2.030 1.156 4.656 -0.381 -2.554 1.129
H 2.246 0.228 2.609 1.683 -0.486 1.265
H 1.730 -1.194 0.748 -0.184 0.401 -0.362
H 0.427 -2.934 -0.575 1.405 -1.842 2.002
H -0.630 -3.513 -3.000 0.022 -2.825 -1.510
H -1.403 -0.430 -4.863 -0.476 -0.828 0.171
H -2.019 -2.129 -4.853 0.028 -0.632 -0.457
H -2.951 -0.831 -4.086 0.235 -0.244 -0.375
H -1.270 0.558 -2.168 -0.017 0.050 0.069
H -1.680 1.247 -0.059 -0.311 0.179 -0.286
H -1.022 2.701 1.858 -0.730 0.932 0.180

C=CCC(=C)/C=C/Br:

Energy above the relaxed shape: 3.973 eV

17
positions, forces
C 1.263 -1.452 -1.830 -9.099 1.871 8.831
C 0.037 -1.215 -1.069 1.777 0.389 -8.360
C -0.146 -1.086 0.290 4.822 6.955 4.332
C -0.771 0.324 0.898 -4.385 -5.876 -0.836
C -2.069 0.268 1.360 1.864 -0.454 -0.602
C -0.173 1.497 0.733 6.469 6.339 -1.219
C 1.182 1.594 0.235 -5.971 5.206 3.094
Br 1.992 3.410 0.204 -0.552 -1.805 -0.112
H 1.131 -1.536 -2.733 -0.392 -0.789 -9.175
H 1.998 -1.442 -1.232 6.140 -0.505 3.340
H -0.848 -0.916 -1.746 1.070 -0.974 1.061
H 0.950 -0.940 0.762 -1.966 -1.061 -0.655
H -0.575 -1.839 0.747 -2.361 -3.699 2.295
H -2.633 1.114 1.638 -0.235 1.031 0.378
H -2.573 -0.657 1.438 -0.398 -0.898 0.023
H -0.573 2.533 1.077 0.242 -2.213 -0.543
H 1.694 0.839 -0.110 2.972 -3.517 -1.852

C=CO[C@@H](/C=C\F)C(=O)OC:

Energy above the relaxed shape: 0.678 eV

20
positions, forces
C -0.854 1.781 -1.723 0.017 0.030 0.039
C -0.416 2.198 -0.535 -0.002 0.023 0.012
O 0.394 1.538 0.333 -0.147 0.119 -0.179
C 0.814 0.250 -0.071 0.085 -0.196 1.710
C 1.780 -0.209 1.064 3.982 -1.119 -10.421
C 3.009 -0.695 0.630 -2.093 0.744 1.928
F 3.433 -0.795 -0.636 -0.607 0.233 0.398
C -0.341 -0.750 -0.127 0.046 0.061 -0.087
O -0.425 -1.617 -0.957 -0.009 0.000 0.019
O -1.195 -0.574 0.881 -0.028 -0.025 0.013
C -2.294 -1.494 0.888 0.001 0.006 0.023
H -1.490 2.443 -2.286 -0.010 0.007 -0.018
H -0.610 0.825 -2.156 0.004 -0.035 -0.010
H -0.683 3.163 -0.128 -0.004 -0.002 -0.010
H 1.254 0.278 -1.068 0.299 -0.111 0.213
H 1.536 -0.161 1.979 -1.719 0.332 6.506
H 3.743 -1.042 1.342 0.186 -0.062 -0.118
H -2.909 -1.204 1.731 0.007 -0.005 -0.007
H -2.850 -1.416 -0.042 -0.003 -0.004 -0.003
H -1.930 -2.512 1.005 -0.005 0.005 -0.007